# Computed bond lengths and angles (isolated molecules, atoms numbered as in the SMILES, hydrogens last)

## c1cncc(SC2CCNCC2)c1

| bond | length (Å) |
| --- | --- |
| C1:C2 | 1.391 |
| C2:N3 | 1.335 |
| N3:C4 | 1.335 |
| C4:C5 | 1.395 |
| C5-S6 | 1.767 |
| S6-C7 | 1.822 |
| C7-C8 | 1.524 |
| C8-C9 | 1.522 |
| C9-N10 | 1.456 |
| N10-C11 | 1.457 |
| C11-C12 | 1.522 |
| C5:C13 | 1.393 |
| C13:C1 | 1.387 |
| C12-C7 | 1.522 |

| angle | value (degrees) |
| --- | --- |
| C2-C1-C13 | 118.6 |
| C1-C2-N3 | 123.6 |
| C2-N3-C4 | 117.2 |
| N3-C4-C5 | 123.9 |
| C4-C5-S6 | 120.1 |
| C4-C5-C13 | 118.0 |
| S6-C5-C13 | 121.8 |
| C5-S6-C7 | 100.2 |
| S6-C7-C8 | 107.7 |
| S6-C7-C12 | 112.8 |
| C8-C7-C12 | 110.5 |
| C7-C8-C9 | 109.8 |
| C8-C9-N10 | 109.5 |
| C9-N10-C11 | 111.3 |

## CN(C)c1ccc(C2CCC2)s1

| bond | length (Å) |
| --- | --- |
| C1-N2 | 1.452 |
| N2-C3 | 1.448 |
| N2-C4 | 1.390 |
| C4:C5 | 1.370 |
| C5:C6 | 1.427 |
| C6:C7 | 1.361 |
| C7-C8 | 1.484 |
| C8-C9 | 1.552 |
| C9-C10 | 1.543 |
| C10-C11 | 1.543 |
| C7:S12 | 1.737 |
| S12:C4 | 1.738 |
| C11-C8 | 1.550 |

| angle | value (degrees) |
| --- | --- |
| C1-N2-C3 | 113.6 |
| C1-N2-C4 | 115.9 |
| C3-N2-C4 | 114.1 |
| N2-C4-C5 | 128.7 |
| N2-C4-S12 | 120.3 |
| C5-C4-S12 | 110.8 |
| C4-C5-C6 | 112.4 |
| C5-C6-C7 | 114.2 |
| C6-C7-C8 | 129.0 |
| C6-C7-S12 | 110.2 |
| C8-C7-S12 | 120.8 |
| C7-C8-C9 | 120.3 |
| C7-C8-C11 | 120.6 |
| C9-C8-C11 | 87.5 |

## CC[C@@H]1C[C@H]1B(O)O

| bond | length (Å) |
| --- | --- |
| C1-C2 | 1.523 |
| C2-C3 | 1.505 |
| C3-C4 | 1.483 |
| C4-C5 | 1.526 |
| C5-B6 | 1.547 |
| B6-O7 | 1.365 |
| B6-O8 | 1.371 |
| C5-C3 | 1.522 |

| angle | value (degrees) |
| --- | --- |
| C1-C2-C3 | 112.3 |
| C2-C3-C4 | 120.4 |
| C2-C3-C5 | 118.4 |
| C4-C3-C5 | 61.0 |
| C3-C4-C5 | 60.7 |
| C4-C5-B6 | 118.6 |
| C4-C5-C3 | 58.2 |
| B6-C5-C3 | 119.2 |
| C5-B6-O7 | 118.7 |
| C5-B6-O8 | 124.0 |
| O7-B6-O8 | 117.3 |